Enthalpies of homolysis, computed (gas phase, 298.15 K, ±0.02 eV)

Cc1cncc(C)c1O:

bond: radicals formed | enthalpy of homolysis (eV)
- O-H: Cc1cncc(C)c1[O] + hydrogen atom, [H] | 3.903
- C-H: [CH2]c1cncc(C)c1O + hydrogen atom, [H] | 3.916
- C-C: methyl radical, [CH3] + Cc1cnc[c]c1O | 4.536
- C-H: Cc1[c]ncc(C)c1O + hydrogen atom, [H] | 4.645
- C-O: Cc1[c]c(C)cnc1 + hydroxyl radical, [OH] | 4.895

Clc1ccc(C2CCC(Br)CC2)cc1:

- C-Br: Clc1ccc(C2CC[CH]CC2)cc1 + bromine atom, [Br] | 3.131
- C-H: Clc1ccc(C2C[CH]C(Br)CC2)cc1 + hydrogen atom, [H] | 4.165
- C-Cl: chlorine atom, [Cl] + BrC1CCC(c2cc[c]cc2)CC1 | 4.217
- C-H: Clc1ccc(C2CC[C](Br)CC2)cc1 + hydrogen atom, [H] | 4.237
- C-H: Clc1ccc([C]2CCC(Br)CC2)cc1 + hydrogen atom, [H] | 4.249
- C-H: Clc1ccc(C2[CH]CC(Br)CC2)cc1 + hydrogen atom, [H] | 4.301
- C-C: Clc1cc[c]cc1 + BrC1CC[CH]CC1 | 4.464
- C-H: Clc1c[c]c(C2CCC(Br)CC2)cc1 + hydrogen atom, [H] | 4.886
- C-H: Clc1[c]cc(C2CCC(Br)CC2)cc1 + hydrogen atom, [H] | 4.955

CN(CC(N)=O)C(=O)CO:

- C-C: [CH2]N(C)C(=O)CO + N[C]=O | 3.518
- C-H: CN(CC(N)=O)C(=O)[CH]O + hydrogen atom, [H] | 3.672
- C-C: CN([C]=O)CC(N)=O + [CH2]O | 3.740
- C-N: C[N]C(=O)CO + [CH2]C(N)=O | 3.877
- C-H: CN([CH]C(N)=O)C(=O)CO + hydrogen atom, [H] | 3.917
- C-N: methyl radical, [CH3] + NC(=O)C[N]C(=O)CO | 3.989
- C-O: [CH2]C(=O)N(C)CC(N)=O + hydroxyl radical, [OH] | 4.008
- C-N: C[N]CC(N)=O + O=[C]CO | 4.038
- C-H: [CH2]N(CC(N)=O)C(=O)CO + hydrogen atom, [H] | 4.072
- C-N: CN(C[C]=O)C(=O)CO + amino radical, [NH2] | 4.380
- O-H: CN(CC(N)=O)C(=O)C[O] + hydrogen atom, [H] | 4.740
- N-H: CN(CC([NH])=O)C(=O)CO + hydrogen atom, [H] | 4.953

CC#CC(C)Cl:

- C-Cl: CC#C[CH]C + chlorine atom, [Cl] | 3.087
- C-C: CC#C[CH]Cl + methyl radical, [CH3] | 3.379
- C-H: CC#C[C](C)Cl + hydrogen atom, [H] | 3.715
- C-H: [CH2]C#CC(C)Cl + hydrogen atom, [H] | 3.951
- C-H: [CH2]C(Cl)C#CC + hydrogen atom, [H] | 4.427
- C-C: [C]#CC + C[CH]Cl | 5.169
- C-C: methyl radical, [CH3] + [C]#CC(C)Cl | 5.488

O=CCNS(=O)(=O)c1cccc(C=O)c1:

- N-S: [NH]CC=O + O=Cc1cccc([S](=O)=O)c1 | 3.238
- C-C: formyl radical, [CH]=O + [CH2]NS(=O)(=O)c1cccc(C=O)c1 | 3.412
- C-H: O=C[CH]NS(=O)(=O)c1cccc(C=O)c1 + hydrogen atom, [H] | 3.525
- C-S: O=CCN[S](=O)=O + O=Cc1c[c]ccc1 | 3.676
- C-N: [CH2]C=O + [NH]S(=O)(=O)c1cccc(C=O)c1 | 3.695
- C-H: O=[C]CNS(=O)(=O)c1cccc(C=O)c1 + hydrogen atom, [H] | 3.924
- C-H: O=[C]c1cccc(S(=O)(=O)NCC=O)c1 + hydrogen atom, [H] | 3.974
- C-C: O=CCNS(=O)(=O)c1c[c]ccc1 + formyl radical, [CH]=O | 4.274
- N-H: O=CC[N]S(=O)(=O)c1cccc(C=O)c1 + hydrogen atom, [H] | 4.540
- C-H: O=CCNS(=O)(=O)c1c[c]cc(C=O)c1 + hydrogen atom, [H] | 4.914
- C-H: O=CCNS(=O)(=O)c1cc[c]c(C=O)c1 + hydrogen atom, [H] | 4.935
- C-H: O=CCNS(=O)(=O)c1[c]ccc(C=O)c1 + hydrogen atom, [H] | 4.960
- C-H: O=CCNS(=O)(=O)c1[c]c(C=O)ccc1 + hydrogen atom, [H] | 4.985

C#Cc1cccc(NCc2ccccc2)c1:

- C-N: C#Cc1cccc([NH])c1 + benzyl radical, [CH2]c1ccccc1 | 2.680
- C-H: C#Cc1cccc(N[CH]c2ccccc2)c1 + hydrogen atom, [H] | 3.482
- N-H: C#Cc1cccc([N]Cc2ccccc2)c1 + hydrogen atom, [H] | 3.882
- C-C: C#Cc1cccc(N[CH2])c1 + phenyl radical, [c]1ccccc1 | 4.078
- C-N: C#Cc1c[c]ccc1 + [NH]Cc1ccccc1 | 4.404
- C-H: C#Cc1cccc(NCc2c[c]ccc2)c1 + hydrogen atom, [H] | 4.875
- C-H: C#Cc1cccc(NCc2[c]cccc2)c1 + hydrogen atom, [H] | 4.875
- C-H: C#Cc1c[c]cc(NCc2ccccc2)c1 + hydrogen atom, [H] | 4.885
- C-H: C#Cc1cccc(NCc2cc[c]cc2)c1 + hydrogen atom, [H] | 4.895
- C-H: C#Cc1cc[c]c(NCc2ccccc2)c1 + hydrogen atom, [H] | 4.905
- C-H: C#Cc1[c]c(NCc2ccccc2)ccc1 + hydrogen atom, [H] | 4.948
- C-H: C#Cc1[c]ccc(NCc2ccccc2)c1 + hydrogen atom, [H] | 4.981
- C-H: [C]#Cc1cccc(NCc2ccccc2)c1 + hydrogen atom, [H] | 5.635
- C-C: [C]#C + [c]1cccc(NCc2ccccc2)c1 | 6.057

C=CCNC(=O)c1cccc(S)c1:

- C-H: C=C[CH]NC(=O)c1cccc(S)c1 + hydrogen atom, [H] | 3.448
- C-N: allyl radical, [CH2]C=C + [NH]C(=O)c1cccc(S)c1 | 3.459
- S-H: C=CCNC(=O)c1cccc([S])c1 + hydrogen atom, [H] | 3.499
- C-S: C=CCNC(=O)c1c[c]ccc1 + sulfanyl radical, [SH] | 3.812
- C-C: vinyl radical, [CH]=C + [CH2]NC(=O)c1cccc(S)c1 | 4.050
- C-N: C=CC[NH] + O=[C]c1cccc(S)c1 | 4.198
- C-C: C=CCN[C]=O + Sc1c[c]ccc1 | 4.385
- N-H: C=CC[N]C(=O)c1cccc(S)c1 + hydrogen atom, [H] | 4.621
- C-H: C=[C]CNC(=O)c1cccc(S)c1 + hydrogen atom, [H] | 4.743
- C-H: [CH]=CCNC(=O)c1cccc(S)c1 + hydrogen atom, [H] | 4.815
- C-H: C=CCNC(=O)c1[c]ccc(S)c1 + hydrogen atom, [H] | 4.836
- C-H: C=CCNC(=O)c1[c]c(S)ccc1 + hydrogen atom, [H] | 4.848
- C-H: C=CCNC(=O)c1c[c]cc(S)c1 + hydrogen atom, [H] | 4.895
- C-H: C=CCNC(=O)c1cc[c]c(S)c1 + hydrogen atom, [H] | 4.925

NCCOC(=O)NCC(N)=O:

- C-C: [CH2]NC(=O)OCCN + N[C]=O | 3.553
- C-C: [CH2]N + [CH2]OC(=O)NCC(N)=O | 3.585
- C-H: NCCOC(=O)N[CH]C(N)=O + hydrogen atom, [H] | 3.667
- C-N: amino radical, [NH2] + [CH2]COC(=O)NCC(N)=O | 3.756
- C-H: N[CH]COC(=O)NCC(N)=O + hydrogen atom, [H] | 3.851
- C-O: [CH2]CN + NC(=O)CNC([O])=O | 3.932
- C-N: [NH]C(=O)OCCN + [CH2]C(N)=O | 4.053
- C-H: NC[CH]OC(=O)NCC(N)=O + hydrogen atom, [H] | 4.292
- C-O: NCC[O] + NC(=O)CN[C]=O | 4.313
- C-N: NCCO[C]=O + [NH]CC(N)=O | 4.331
- N-H: [NH]CCOC(=O)NCC(N)=O + hydrogen atom, [H] | 4.349
- C-N: NCCOC(=O)NC[C]=O + amino radical, [NH2] | 4.363
- N-H: NCCOC(=O)[N]CC(N)=O + hydrogen atom, [H] | 4.635
- N-H: [NH]C(=O)CNC(=O)OCCN + hydrogen atom, [H] | 4.826